Calculated proton affinities (gas phase, 298.15 K, from a machine-learned potential, ±2 kJ/mol)

SN1CCOC(Cl)C1:

{"ion_formed": "S[NH+]1CCOC(Cl)C1", "atom": "N", "proton_affinity_kj_per_mol": 877}
{"ion_formed": "[SH2+]N1CCOC(Cl)C1", "atom": "S", "proton_affinity_kj_per_mol": 778}
{"ion_formed": "SN1CC[OH+]C(Cl)C1", "atom": "O", "proton_affinity_kj_per_mol": 770}

CNc1ccc(Cl)cc1:

{"ion_formed": "C[NH2+]c1ccc(Cl)cc1", "atom": "N", "proton_affinity_kj_per_mol": 897}

O=CC(C=CCCl)Cc1ccccc1:

{"ion_formed": "[OH+]=CC(C=CCCl)Cc1ccccc1", "atom": "O", "proton_affinity_kj_per_mol": 822}

C#Cc1nc2ccc(F)cc2[nH]1:

{"ion_formed": "C#Cc1[nH]c2cc(F)ccc2[nH+]1", "atom": "N", "proton_affinity_kj_per_mol": 939}

COC(=O)c1cccc(N(C)C)n1:

{"ion_formed": "COC(=O)c1cccc(N(C)C)[nH+]1", "atom": "N", "proton_affinity_kj_per_mol": 990}
{"ion_formed": "COC(=O)c1cccc([NH+](C)C)n1", "atom": "N", "proton_affinity_kj_per_mol": 926}
{"ion_formed": "COC(=[OH+])c1cccc(N(C)C)n1", "atom": "O", "proton_affinity_kj_per_mol": 919}

COc1cccc2cc(C3CC3)[nH]c12:

{"ion_formed": "C[OH+]c1cccc2cc(C3CC3)[nH]c12", "atom": "O", "proton_affinity_kj_per_mol": 795}

COc1cncc(C(=O)O)c1:

{"ion_formed": "COc1c[nH+]cc(C(=O)O)c1", "atom": "N", "proton_affinity_kj_per_mol": 926}
{"ion_formed": "COc1cncc(C(O)=[OH+])c1", "atom": "O", "proton_affinity_kj_per_mol": 810}
{"ion_formed": "C[OH+]c1cncc(C(=O)O)c1", "atom": "O", "proton_affinity_kj_per_mol": 743}

NCN1CCOC(F)C1:

{"ion_formed": "NC[NH+]1CCOC(F)C1", "atom": "N", "proton_affinity_kj_per_mol": 949}
{"ion_formed": "[NH3+]CN1CCOC(F)C1", "atom": "N", "proton_affinity_kj_per_mol": 908}